# Electron affinities of radicals (computed, gas phase, 298.15 K, from a machine-learned potential, ±0.03 eV)

radical: anion | electron affinity (eV)
- [NH]C(O)Cc1ccco1: [NH-]C(O)Cc1ccco1 | 1.597
- CC#CC1C(=O)NC(=O)C1c1ccc([NH])cc1: CC#CC1C(=O)NC(=O)C1c1ccc([NH-])cc1 | 1.998
- CC#CC1[C](c2ccc(N)cc2)C(=O)NC1=O: CC#CC1C(=O)NC(=O)[C-]1c1ccc(N)cc1 | 2.148
- CC#C[C]1C(=O)NC(=O)C1c1ccc(N)cc1: CC#C[C-]1C(=O)NC(=O)C1c1ccc(N)cc1 | 2.288
- NC([O])Cc1ccco1: NC([O-])Cc1ccco1 | 2.368
- [CH2]C(=O)c1cc(Cc2ccccc2)no1: [CH2-]C(=O)c1cc(Cc2ccccc2)no1 | 2.404
- COC[CH]C(=O)C(=O)O: COC[CH-]C(=O)C(=O)O | 3.027